Conformers, calculated (isolated molecules, atoms numbered as in the SMILES, hydrogens last, machine-learned potential, ±0.004 eV):

C=CCNS(=O)(=O)CCO

{"conformer": "1", "shape": "C1-C2-C3-N4 5°; C2-C3-N4-S5 -157°; C3-N4-S5-O6 -9°; N4-S5-C8-C9 -66°; S5-C8-C9-O10 -71°; hydrogen bond O10-H···O6 2.03 Å", "delta_e_ev": 0.000}
{"conformer": "2", "shape": "C1-C2-C3-N4 7°; C2-C3-N4-S5 -165°; C3-N4-S5-O6 -153°; N4-S5-C8-C9 -169°; S5-C8-C9-O10 75°; hydrogen bond O10-H···O7 2.08 Å", "delta_e_ev": 0.001}
{"conformer": "3", "shape": "C1-C2-C3-N4 121°; C2-C3-N4-S5 161°; C3-N4-S5-O6 -46°; N4-S5-C8-C9 169°; S5-C8-C9-O10 -75°; hydrogen bond O10-H···O7 2.09 Å", "delta_e_ev": 0.004}
{"conformer": "4", "shape": "C1-C2-C3-N4 -121°; C2-C3-N4-S5 -172°; C3-N4-S5-O6 -14°; N4-S5-C8-C9 171°; S5-C8-C9-O10 -75°; hydrogen bond O10-H···O7 2.12 Å", "delta_e_ev": 0.009}
{"conformer": "5", "shape": "C1-C2-C3-N4 8°; C2-C3-N4-S5 -161°; C3-N4-S5-O6 178°; N4-S5-C8-C9 -71°; S5-C8-C9-O10 66°", "delta_e_ev": 0.012}

C=CCNS(=O)(=O)CCc1ccccc1

{"conformer": "1", "shape": "C1-C2-C3-N4 118°; C2-C3-N4-S5 162°; C3-N4-S5-O6 -49°; N4-S5-C8-C9 74°; S5-C8-C9-C10 -65°", "delta_e_ev": 0.000}
{"conformer": "2", "shape": "C1-C2-C3-N4 122°; C2-C3-N4-S5 -180°; C3-N4-S5-O6 180°; N4-S5-C8-C9 -74°; S5-C8-C9-C10 63°", "delta_e_ev": 0.058}
{"conformer": "3", "shape": "C1-C2-C3-N4 -122°; C2-C3-N4-S5 -169°; C3-N4-S5-O6 -102°; N4-S5-C8-C9 79°; S5-C8-C9-C10 -63°", "delta_e_ev": 0.118}
{"conformer": "4", "shape": "C1-C2-C3-N4 -121°; C2-C3-N4-S5 -170°; C3-N4-S5-O6 -5°; N4-S5-C8-C9 -61°; S5-C8-C9-C10 -178°", "delta_e_ev": 0.124}
{"conformer": "5", "shape": "C1-C2-C3-N4 121°; C2-C3-N4-S5 160°; C3-N4-S5-O6 -47°; N4-S5-C8-C9 -178°; S5-C8-C9-C10 180°", "delta_e_ev": 0.127}

C=CCNS(=O)(=O)CS

{"conformer": "1", "shape": "C1-C2-C3-N4 8°; C2-C3-N4-S5 -161°; C3-N4-S5-O6 -179°; N4-S5-C8-S9 -58°; S5-C8-S9-H18 -58°", "delta_e_ev": 0.000}
{"conformer": "2", "shape": "C1-C2-C3-N4 10°; C2-C3-N4-S5 -92°; C3-N4-S5-O6 139°; N4-S5-C8-S9 63°; S5-C8-S9-H18 64°", "delta_e_ev": 0.016}
{"conformer": "3", "shape": "C1-C2-C3-N4 -120°; C2-C3-N4-S5 -170°; C3-N4-S5-O6 -8°; N4-S5-C8-S9 -63°; S5-C8-S9-H18 -63°", "delta_e_ev": 0.018}
{"conformer": "4", "shape": "C1-C2-C3-N4 121°; C2-C3-N4-S5 135°; C3-N4-S5-O6 -159°; N4-S5-C8-S9 -60°; S5-C8-S9-H18 -61°", "delta_e_ev": 0.030}
{"conformer": "5", "shape": "C1-C2-C3-N4 -8°; C2-C3-N4-S5 169°; C3-N4-S5-O6 10°; N4-S5-C8-S9 63°; S5-C8-S9-H18 65°", "delta_e_ev": 0.039}

C=CCNS(=O)(=O)CS(C)(=O)=O

{"conformer": "1", "shape": "C1-C2-C3-N4 8°; C2-C3-N4-S5 -160°; C3-N4-S5-O6 45°; N4-S5-C8-S9 -63°; S5-C8-S9-C10 -75°; hydrogen bond N4-H···O11 2.22 Å", "delta_e_ev": 0.000}
{"conformer": "2", "shape": "C1-C2-C3-N4 102°; C2-C3-N4-S5 63°; C3-N4-S5-O6 29°; N4-S5-C8-S9 -63°; S5-C8-S9-C10 -75°; hydrogen bond N4-H···O11 2.12 Å", "delta_e_ev": 0.038}
{"conformer": "3", "shape": "C1-C2-C3-N4 -118°; C2-C3-N4-S5 -113°; C3-N4-S5-O6 149°; N4-S5-C8-S9 68°; S5-C8-S9-C10 73°", "delta_e_ev": 0.082}
{"conformer": "4", "shape": "C1-C2-C3-N4 -10°; C2-C3-N4-S5 99°; C3-N4-S5-O6 -143°; N4-S5-C8-S9 -69°; S5-C8-S9-C10 -73°", "delta_e_ev": 0.082}
{"conformer": "5", "shape": "C1-C2-C3-N4 -119°; C2-C3-N4-S5 -169°; C3-N4-S5-O6 46°; N4-S5-C8-S9 69°; S5-C8-S9-C10 75°; hydrogen bond N4-H···O11 2.15 Å", "delta_e_ev": 0.093}

C=CCNS(=O)(=O)C[N+](=O)[O-]

{"conformer": "1", "shape": "C1-C2-C3-N4 123°; C2-C3-N4-S5 -78°; C3-N4-S5-O6 -173°; N4-S5-C8-N9 68°; S5-C8-N9-O10 125°", "delta_e_ev": 0.000}
{"conformer": "2", "shape": "C1-C2-C3-N4 -6°; C2-C3-N4-S5 -99°; C3-N4-S5-O6 -161°; N4-S5-C8-N9 76°; S5-C8-N9-O10 125°", "delta_e_ev": 0.033}
{"conformer": "3", "shape": "C1-C2-C3-N4 -8°; C2-C3-N4-S5 159°; C3-N4-S5-O6 177°; N4-S5-C8-N9 66°; S5-C8-N9-O10 116°", "delta_e_ev": 0.039}
{"conformer": "4", "shape": "C1-C2-C3-N4 118°; C2-C3-N4-S5 141°; C3-N4-S5-O6 152°; N4-S5-C8-N9 72°; S5-C8-N9-O10 -66°", "delta_e_ev": 0.069}
{"conformer": "5", "shape": "C1-C2-C3-N4 118°; C2-C3-N4-S5 -177°; C3-N4-S5-O6 -179°; N4-S5-C8-N9 -65°; S5-C8-N9-O10 64°", "delta_e_ev": 0.083}

C=CCNS(C)(=O)=O

{"conformer": "1", "shape": "C1-C2-C3-N4 120°; C2-C3-N4-S5 172°; C3-N4-S5-C6 -97°", "delta_e_ev": 0.000}
{"conformer": "2", "shape": "C1-C2-C3-N4 -122°; C2-C3-N4-S5 -162°; C3-N4-S5-C6 -66°", "delta_e_ev": 0.007}
{"conformer": "3", "shape": "C1-C2-C3-N4 6°; C2-C3-N4-S5 -168°; C3-N4-S5-C6 95°", "delta_e_ev": 0.013}
{"conformer": "4", "shape": "C1-C2-C3-N4 112°; C2-C3-N4-S5 68°; C3-N4-S5-C6 -102°", "delta_e_ev": 0.050}